**Computed geometry (isolated molecules, Å, at the energy minimum)**

**O=[N+]([O-])c1nnc(F)c([N+](=O)[O-])n1, C3FN5O4**

13
O=[N+]([O-])c1nnc(F)c([N+](=O)[O-])n1
O 1.34 0.00 -2.70
N 0.28 0.44 -2.31
O 0.72 -1.84 2.89
N -0.37 0.40 1.79
N 0.14 -1.90 1.82
C 0.05 0.42 -0.85
C -0.01 -0.64 1.07
N 0.22 -0.72 -0.23
F -0.49 2.71 -0.78
N -0.54 1.55 1.13
O -0.64 0.89 -2.97
C -0.34 1.57 -0.16
O -0.35 -2.89 1.29

Rotational constants (GHz): 1.517, 0.576, 0.449

**O=[N+]([O-])c1nnc(OC(F)(F)F)c2nsnc12, C5F3N5O3S**

17
O=[N+]([O-])c1nnc(OC(F)(F)F)c2nsnc12
F 3.51 -2.47 0.59
F 2.29 -2.47 -1.17
C -1.63 0.55 -0.50
S 0.49 3.08 1.30
F 1.48 -3.15 0.70
O -3.34 0.84 -2.00
C 2.29 -2.28 0.13
N -2.98 1.01 -0.85
N 1.34 1.72 1.16
N -0.90 2.69 0.59
N -1.33 -0.66 -0.83
C 0.52 0.87 0.53
C 0.76 -0.48 0.13
N -0.11 -1.19 -0.51
C -0.74 1.41 0.21
O -3.61 1.52 0.06
O 1.97 -0.98 0.46

Rotational constants (GHz): 0.703, 0.287, 0.215

**O=[N+]([O-])c1nncc(/C=N/O)c1OC(F)(F)F, C6H3F3N4O4**

20
O=[N+]([O-])c1nncc(/C=N/O)c1OC(F)(F)F
C -1.81 0.57 -0.97
N -1.91 -1.72 -0.86
H 0.81 1.96 0.86
F 3.07 -0.84 1.44
O 0.16 4.11 0.12
O 0.95 -0.58 1.10
N -0.53 3.00 -0.33
C -0.83 -1.70 -0.11
N -0.40 -3.02 0.37
N -2.41 -0.56 -1.30
O -0.26 -3.13 1.58
C -0.04 1.94 0.18
F 2.45 0.16 -0.36
C -0.66 0.66 -0.17
C -0.15 -0.54 0.27
F 2.16 -1.95 -0.17
H -2.27 1.47 -1.35
H -0.28 4.84 -0.33
C 2.16 -0.81 0.50
O -0.22 -3.88 -0.47

Rotational constants (GHz): 0.642, 0.410, 0.278

**O=[N+]([O-])c1nncc2ccncc12, C7H4N4O2**

17
O=[N+]([O-])c1nncc2ccncc12
N -2.33 -0.28 0.68
H 1.41 1.11 1.69
C 0.03 0.14 0.33
C -1.36 -0.96 -1.29
O -0.35 0.41 3.18
H -1.51 -1.45 -2.25
H 1.01 -0.98 -2.73
N 2.35 0.60 -0.05
N -1.20 0.81 2.40
C -1.19 0.18 1.06
C -0.08 -0.46 -0.93
N -2.43 -0.89 -0.54
C 1.06 -0.53 -1.75
H 3.13 -0.01 -1.86
C 2.23 0.01 -1.27
O -2.04 1.66 2.61
C 1.29 0.65 0.72

Rotational constants (GHz): 1.379, 0.775, 0.520

**O=[N+]([O-])c1nnccc1F, C4H2FN3O2**

12
O=[N+]([O-])c1nnccc1F
F 1.19 -1.47 -1.03
C -0.60 -0.01 -0.52
N -1.21 0.88 0.23
C 0.58 0.82 1.66
C 1.27 -0.13 0.90
N -1.33 -0.41 -1.74
N -0.61 1.31 1.34
H 1.01 1.21 2.57
H 2.23 -0.52 1.20
O -0.70 -0.30 -2.78
O -2.47 -0.80 -1.61
C 0.64 -0.56 -0.24

Rotational constants (GHz): 2.373, 1.282, 0.900